Enthalpies of isomers of C7H10N2O2, computed (isolated molecules, 298.15 K, ±0.02 eV)

isomer: ΔH relative to the lowest isomer listed (eV)
- NC(=O)/C=C/[C@H]1C[C@@H]1C(N)=O: 0.000
- NC(=O)/C=C(\C(N)=O)C1CC1: 0.224
- C=C[C@H](CC#N)OC(=O)CN: 0.685
- C=C[C@H](CN)OC(=O)CC#N: 0.778
- N#C[C@@H]1CC[C@@H]([N+](=O)[O-])CC1: 2.432
- N#C[C@H]1CCC[C@H]([N+](=O)[O-])C1: 2.442
- N#C[C@H]1CCCC[C@@H]1[N+](=O)[O-]: 2.511
- NC[C@@H]1C=C[C@H]([N+](=O)[O-])C=C1: 3.525